## Calculated effects of one substituent (gas phase, 298.15 K, from a machine-learned potential, ±2 kJ/mol)

### Bond dissociation enthalpy

substituent: molecule, product, bond dissociation enthalpy (kJ/mol)
ethyl: CCc1ccnc(B(O)O)n1, CCc1c[c]nc(B(O)O)n1 + [H], 447
H: OB(O)c1ncccn1, OB(O)c1n[c]ccn1 + [H], 447
isopropenyl: C=C(C)c1ccnc(B(O)O)n1, C=C(C)c1c[c]nc(B(O)O)n1 + [H], 447
4-chlorophenyl: OB(O)c1nccc(-c2ccc(Cl)cc2)n1, OB(O)c1n[c]cc(-c2ccc(Cl)cc2)n1 + [H], 448
benzyl: OB(O)c1nccc(Cc2ccccc2)n1, OB(O)c1n[c]cc(Cc2ccccc2)n1 + [H], 450
chloro: OB(O)c1nccc(Cl)n1, OB(O)c1n[c]cc(Cl)n1 + [H], 451

### Deprotonation enthalpy

substituent: molecule, product, deprotonation enthalpy (kJ/mol)
formyl: CCC(N)C(=O)OCC=O, CCC([NH-])C(=O)OCC=O, 1585
trifluoromethyl: CCC(N)C(=O)OCC(F)(F)F, CCC([NH-])C(=O)OCC(F)(F)F, 1587
fluoro: CCC(N)C(=O)OCF, CCC([NH-])C(=O)OCF, 1594
chloro: CCC(N)C(=O)OCCl, CCC([NH-])C(=O)OCCl, 1596
acetoxy: CCC(N)C(=O)OCOC(C)=O, CCC([NH-])C(=O)OCOC(C)=O, 1597
benzyl: CCC(N)C(=O)OCCc1ccccc1, CCC([NH-])C(=O)OCCc1ccccc1, 1603
ethyl: CCCOC(=O)C(N)CC, CCCOC(=O)C([NH-])CC, 1614
cyclopropyl: CCC(N)C(=O)OCC1CC1, CCC([NH-])C(=O)OCC1CC1, 1619